Calculated reaction enthalpies from bond strengths (gas phase, 298.15 K, bond dissociation enthalpies in kcal/mol, ±0.6 kcal/mol)

CN(C)c1ccc2cc(C(N)=O)oc2c1 + hydrogen peroxide (OO) -> hydroxylamine (NO) + CN(C)c1ccc2cc(C(=O)O)oc2c1
Broken: N-C in CN(C)c1ccc2cc(C(N)=O)oc2c1 100.2, O-O in hydrogen peroxide (OO) 50.1
Formed: N-O in hydroxylamine (NO) 63.6, C-O in CN(C)c1ccc2cc(C(=O)O)oc2c1 108.1
ΔH = 150.3 - 171.7 = -21.4 kcal/mol